**Bond strengths of NCC(=S)OCCCO, calculated (isolated molecules, 298.15 K, machine-learned potential, ±2 kJ/mol)**

bond	radicals formed	bond dissociation enthalpy (kJ/mol)
C-N	[NH2] (amino radical) + [CH2]C(=S)OCCCO	312.0
C-C	[CH2]N + OCCCO[C]=S	338.8
C-O	NC[C]=S + [O]CCCO	387.8
C-O	NCC([O])=S + [CH2]CCO	265.4
C-C	[CH2]OC(=S)CN + [CH2]CO	373.0
C-C	[CH2]COC(=S)CN + [CH2]O	363.4
C-O	[CH2]CCOC(=S)CN + [OH] (hydroxyl radical)	390.8
N-H	[NH]CC(=S)OCCCO + [H] (hydrogen atom)	418.2
C-H	N[CH]C(=S)OCCCO + [H] (hydrogen atom)	305.7
C-H	NCC(=S)O[CH]CCO + [H] (hydrogen atom)	407.7
C-H	NCC(=S)OC[CH]CO + [H] (hydrogen atom)	420.0
C-H	NCC(=S)OCC[CH]O + [H] (hydrogen atom)	383.9
O-H	NCC(=S)OCCC[O] + [H] (hydrogen atom)	438.3